Interaction energies of NCC(=O)S and Nc1ccccc1, S···C (computed, isolated molecules, molecules kept rigid in the shapes that they have in contact, zero with the same shapes far apart, machine-learned potential, ±0.4 kJ/mol):

distance (Å): energy (kJ/mol)
3.43: -20.5
3.63: -30.9
3.83: -33.5
4.03: -32.1
4.23: -28.9
4.53: -23.1
4.83: -17.7
5.33: -10.9
5.83: -6.5
6.83: -2.5
7.83: -1.0
9.83: -0.2